Calculated conformers (isolated molecules, atoms numbered as in the SMILES, hydrogens last, from a machine-learned potential, ±0.1 kcal/mol)

**C[Si](C)(C)[C@H]1[C@@H]2[C@@H](c3cccs3)[C@@H]21**

conformer	shape	relative energy (kcal/mol)
1	C1-Si2-C5-C6 -36°; C6-C7-C8-C9 -54°	0.00
2	C1-Si2-C5-C6 21°; C6-C7-C8-C9 122°	1.17

**O=CC(=O)/C=C/[C@@H](O)[C@@H]1CO1**

conformer	shape	relative energy (kcal/mol)
1	O1-C2-C3-O4 178°; C2-C3-C5-C6 180°; C5-C6-C7-O8 -2°; C6-C7-O8-H16 164°; C6-C7-C9-C10 -89°; hydrogen bond O8-H···O11 2.19 Å	0.00
2	O1-C2-C3-O4 -173°; C2-C3-C5-C6 3°; C5-C6-C7-O8 -1°; C6-C7-O8-H16 164°; C6-C7-C9-C10 -89°; hydrogen bond O8-H···O11 2.18 Å	0.60
3	O1-C2-C3-O4 -178°; C2-C3-C5-C6 178°; C5-C6-C7-O8 137°; C6-C7-O8-H16 161°; C6-C7-C9-C10 -85°; hydrogen bond O8-H···O11 2.16 Å	0.83
4	O1-C2-C3-O4 -179°; C2-C3-C5-C6 -179°; C5-C6-C7-O8 1°; C6-C7-O8-H16 -177°; C6-C7-C9-C10 143°	2.43

**O=CC(=O)/C=C/[C@@H](O)[C@H]1CO1**

conformer	shape	relative energy (kcal/mol)
1	O1-C2-C3-O4 179°; C2-C3-C5-C6 -178°; C5-C6-C7-O8 1°; C6-C7-O8-H16 80°; C6-C7-C9-C10 -157°; hydrogen bond O8-H···O11 2.19 Å	0.00
2	O1-C2-C3-O4 178°; C2-C3-C5-C6 180°; C5-C6-C7-O8 -3°; C6-C7-O8-H16 177°; C6-C7-C9-C10 100°	0.35
3	O1-C2-C3-O4 -177°; C2-C3-C5-C6 3°; C5-C6-C7-O8 2°; C6-C7-O8-H16 81°; C6-C7-C9-C10 -157°; hydrogen bond O8-H···O11 2.19 Å	0.62
4	O1-C2-C3-O4 -179°; C2-C3-C5-C6 177°; C5-C6-C7-O8 121°; C6-C7-O8-H16 79°; C6-C7-C9-C10 -153°; hydrogen bond O8-H···O11 2.19 Å	0.89
5	O1-C2-C3-O4 -174°; C2-C3-C5-C6 4°; C5-C6-C7-O8 -1°; C6-C7-O8-H16 177°; C6-C7-C9-C10 100°	0.97

**CN(C)/N=C/C=C/c1ccc(C#N)cc1**

conformer	shape	relative energy (kcal/mol)
1	C1-N2-N4-C5 -17°; N4-C5-C6-C7 180°; C6-C7-C8-C9 -3°	0.00
2	C1-N2-N4-C5 16°; N4-C5-C6-C7 -9°; C6-C7-C8-C9 171°	2.81
3	C1-N2-N4-C5 -154°; N4-C5-C6-C7 6°; C6-C7-C8-C9 177°	2.83